**Reaction enthalpies from bond strengths, computed (gas phase, 298.15 K, bond dissociation enthalpies in kcal/mol, from a machine-learned potential, ±0.6 kcal/mol)**

CC(C)C(NC(=O)c1ccccc1)C1CC1 + hydrogen chloride (Cl) -> chlorocyclopropane (ClC1CC1) + CC(C)CNC(=O)c1ccccc1: ΔH 10.3 kcal/mol
  broken: C-C in CC(C)C(NC(=O)c1ccccc1)C1CC1 92.5, Cl-H in hydrogen chloride (Cl) 103.0
  formed: C-Cl in chlorocyclopropane (ClC1CC1) 91.7, C-H in CC(C)CNC(=O)c1ccccc1 93.5

CC(Cc1ccccc1)NC(=O)c1ccccc1 + hydrogen chloride (Cl) -> O=C(Cl)c1ccccc1 + CC(N)Cc1ccccc1: ΔH 15.6 kcal/mol
  broken: C-N in CC(Cc1ccccc1)NC(=O)c1ccccc1 97.6, Cl-H in hydrogen chloride (Cl) 103.0
  formed: C-Cl in O=C(Cl)c1ccccc1 84.0, N-H in CC(N)Cc1ccccc1 101.0

CC(N)NC(=O)c1ccccc1 + chloromethane (CCl) -> methane (C) + CC(N)NC(=O)c1ccccc1Cl: ΔH -3.0 kcal/mol
  broken: H-C in CC(N)NC(=O)c1ccccc1 110.7, C-Cl in chloromethane (CCl) 83.6
  formed: H-C in methane (C) 104.7, C-Cl in CC(N)NC(=O)c1ccccc1Cl 92.6

CC(NC(=O)c1ccccc1)[N+](=O)[O-] + chlorine (ClCl) -> CC(NC(=O)c1cccc(Cl)c1)[N+](=O)[O-] + hydrogen chloride (Cl): ΔH -28.7 kcal/mol
  broken: C-H in CC(NC(=O)c1ccccc1)[N+](=O)[O-] 113.1, Cl-Cl in chlorine (ClCl) 57.8
  formed: C-Cl in CC(NC(=O)c1cccc(Cl)c1)[N+](=O)[O-] 96.6, H-Cl in hydrogen chloride (Cl) 103.0